# Geometry and vibrations (calculated, gas phase, Å, at the energy minimum)

## C=CC[C@H]1C(=O)NC(=O)[C@@H]1C=O, C8H9NO3

21
C=CC[C@H]1C(=O)NC(=O)[C@@H]1C=O C8H9NO3
O 0.3789 -2.3516 -1.5765
C 0.7119 0.2787 2.3960
C -1.5308 -0.4151 -0.2973
C -1.3672 0.6022 -1.3831
H -0.3857 -1.6254 1.0539
O -0.0213 -0.3749 3.0941
C 0.6952 -1.5268 -0.7599
H 2.7592 -1.3228 -1.1601
C -0.1913 -0.8724 0.2867
H -2.0383 -1.2975 -0.6891
C 0.6795 0.2256 0.8845
H 0.3763 1.2188 0.5342
H -1.6200 2.5711 -2.0945
H -2.2622 2.2336 -0.3950
C -1.7646 1.8703 -1.2853
H -0.8817 0.2652 -2.2934
C 2.0792 -0.0028 0.3283
H 1.4590 0.9649 2.8221
O 3.0894 0.5745 0.6368
H -2.1403 -0.0085 0.5103
N 1.9746 -1.0070 -0.6126

Harmonic vibrations (cm^-1): 30, 70, 73, 104, 136, 153, 196, 236, 282, 369, 418, 472, 522, 568, 631, 642, 652, 666, 715, 757, 825, 859, 917, 948, 950, 981, 1029, 1049, 1067, 1113, 1170, 1193, 1224, 1233, 1267, 1314, 1322, 1348, 1352, 1375, 1386, 1412, 1460, 1488, 1693, 1776, 1802, 1844, 2989, 3030, 3051, 3064, 3103, 3140, 3149, 3237, 3620
Zero-point energy: 102.2 kcal/mol
Entropy at 298.15 K (vibrations below 60 cm^-1 counted as 60): 445.2 J/(mol K)
Rotational constants (GHz): 1.052, 0.829, 0.665

## N#Cc1ccc(C[C@](N)(O)C(=O)O)cc1, C10H10N2O3

25
N#Cc1ccc(C[C@](N)(O)C(=O)O)cc1 C10H10N2O3
H -0.4963 1.9918 -3.0943
C 0.1854 -0.0434 -3.0857
O 0.3696 1.7094 1.6942
C 0.6037 -0.0118 -4.4577
H -1.4171 0.5603 3.4004
N -0.4654 0.2248 3.3336
C -0.7874 1.0575 -1.1806
C 0.3395 -1.2104 -2.3366
C -0.0750 -1.2333 -1.0136
C 0.0295 0.3804 1.9857
O 2.2052 -0.1574 1.1316
H 1.1752 1.6734 1.1601
H -1.9213 0.5217 1.1687
O 1.2537 -1.6393 2.5032
C 1.2890 -0.4864 1.8340
C -0.6411 -0.1040 -0.4218
H -1.3437 -1.1412 1.3128
H 0.0958 0.7842 3.9649
C -1.0586 -0.1305 1.0197
C -0.3793 1.0936 -2.5057
H -1.2213 1.9381 -0.7278
H 0.4912 -1.5724 3.1041
H 0.7815 -2.0850 -2.7905
H 0.0501 -2.1377 -0.4325
N 0.9371 0.0174 -5.5665

Harmonic vibrations (cm^-1): 33, 51, 55, 96, 121, 148, 200, 268, 273, 296, 337, 347, 382, 409, 418, 444, 475, 517, 548, 558, 576, 601, 656, 719, 746, 764, 778, 790, 843, 856, 868, 905, 920, 976, 991, 1006, 1042, 1107, 1135, 1151, 1201, 1213, 1220, 1239, 1254, 1305, 1321, 1334, 1352, 1388, 1445, 1459, 1485, 1550, 1614, 1662, 1670, 1841, 2280, 3046, 3104, 3180, 3193, 3211, 3212, 3504, 3589, 3627, 3728
Zero-point energy: 121.0 kcal/mol
Entropy at 298.15 K (vibrations below 60 cm^-1 counted as 60): 485.9 J/(mol K)
Rotational constants (GHz): 1.432, 0.327, 0.305

## C=CCCN(C=O)C[S@](C)=O, C7H13NO2S

24
C=CCCN(C=O)C[S@](C)=O C7H13NO2S
H -3.0167 -0.7224 0.1402
H 1.5399 0.9025 1.1610
C 0.8425 0.6153 -1.1988
H -1.0513 -1.0740 -1.3812
H 0.2684 0.5027 -2.1284
H -1.8829 2.6245 0.7536
H -2.0134 0.2388 1.2112
H 0.1359 0.0750 1.8984
C -2.1563 -0.0507 0.1685
H -2.7556 0.9877 -1.6816
C -2.2235 2.4142 -0.2522
C -2.4177 1.1629 -0.6649
C 3.0497 -1.3711 0.2213
C -0.9383 -0.8371 -0.3225
N 0.3082 -0.0970 -0.1714
H 2.4759 -1.5436 -0.6866
O 1.0810 -2.6221 1.4407
O 1.8495 1.2923 -1.1226
H -2.4039 3.2581 -0.9015
S 1.9279 -1.4132 1.6146
H 3.7604 -2.1784 0.3770
H 3.5523 -0.4071 0.1819
H -0.8351 -1.7761 0.2166
C 0.9033 0.0188 1.1267

Harmonic vibrations (cm^-1): 31, 48, 60, 84, 111, 142, 195, 217, 239, 279, 309, 343, 354, 389, 428, 431, 528, 640, 658, 668, 709, 842, 870, 909, 943, 947, 956, 995, 996, 1018, 1026, 1033, 1101, 1134, 1185, 1238, 1266, 1311, 1314, 1324, 1339, 1354, 1403, 1423, 1437, 1443, 1459, 1464, 1474, 1489, 1508, 1696, 1739, 3010, 3040, 3050, 3060, 3061, 3088, 3128, 3132, 3139, 3146, 3158, 3165, 3238
Zero-point energy: 124.2 kcal/mol
Entropy at 298.15 K (vibrations below 60 cm^-1 counted as 60): 473.5 J/(mol K)
Rotational constants (GHz): 1.582, 0.604, 0.499

## CN(C)[C@H]1C[C@H](O)C(=O)O1, C6H11NO3

21
CN(C)[C@H]1C[C@H](O)C(=O)O1 C6H11NO3
H -1.8092 -1.5244 -0.7686
H 2.8033 -0.2361 0.5132
H -0.4650 -0.0339 -1.9575
C 1.8280 0.9631 -1.5607
H -0.3007 -2.0735 -0.0294
O -2.2151 1.7032 1.3167
H 2.9000 0.7829 -1.6075
O -2.7098 -1.0847 1.4949
H 1.4744 0.7488 1.1400
H 1.3418 -1.0252 1.0857
H -3.1499 -0.3747 1.9760
C -1.4600 -0.5834 1.0986
H -0.7315 -0.6729 1.9116
C -0.9481 -1.2151 -0.1794
H 1.4330 0.9632 -2.5749
O -0.8010 1.1579 -0.3402
C -1.5513 0.8899 0.7364
C 1.7201 -0.1506 0.5616
H 1.6556 1.9507 -1.1197
C -0.2140 -0.0802 -0.9016
N 1.1994 -0.1051 -0.7951

Harmonic vibrations (cm^-1): 74, 91, 130, 214, 242, 250, 267, 296, 358, 385, 422, 432, 504, 585, 600, 712, 778, 803, 839, 921, 980, 1010, 1070, 1075, 1118, 1125, 1148, 1185, 1193, 1215, 1254, 1283, 1307, 1351, 1369, 1400, 1423, 1438, 1446, 1481, 1493, 1500, 1509, 1517, 1532, 1835, 2985, 3003, 3015, 3089, 3091, 3096, 3117, 3131, 3137, 3153, 3776
Zero-point energy: 111.2 kcal/mol
Entropy at 298.15 K (vibrations below 60 cm^-1 counted as 60): 405.5 J/(mol K)
Rotational constants (GHz): 2.502, 0.959, 0.838

## CN(C)[C@H]1C[C@@H](O)C(=O)O1, C6H11NO3

21
CN(C)[C@H]1C[C@@H](O)C(=O)O1 C6H11NO3
C 1.1438 1.1635 1.5290
H -1.1141 0.4512 -1.9706
C -1.5596 -1.9417 -0.7753
H 2.1358 -0.6273 0.7269
C -0.2951 1.5670 1.2639
H 1.1740 0.7166 2.5312
H -0.1457 -1.2796 1.1697
H -1.6563 -2.5467 -1.6743
N -0.3216 -1.1760 -0.8503
H -2.4422 -1.2987 -0.6892
O -0.7752 2.6370 1.5190
H 0.6319 0.1857 -2.1440
C -0.3271 -0.3084 -2.0208
H -1.5257 -2.6080 0.0846
H -0.4971 -0.9259 -2.8998
C -0.0029 -0.5497 0.3729
H 1.4997 3.0335 1.6877
O -0.9507 0.5560 0.6819
O 2.0136 2.2559 1.4406
H 1.6433 0.5945 -0.4565
C 1.3711 0.1009 0.4735

Harmonic vibrations (cm^-1): 64, 75, 115, 189, 206, 246, 252, 329, 356, 382, 411, 439, 525, 557, 616, 646, 739, 802, 866, 905, 994, 1024, 1073, 1087, 1122, 1141, 1159, 1187, 1188, 1228, 1249, 1282, 1296, 1343, 1372, 1402, 1428, 1443, 1449, 1486, 1493, 1499, 1513, 1514, 1531, 1836, 2990, 3001, 3008, 3076, 3091, 3095, 3106, 3131, 3147, 3159, 3770
Zero-point energy: 111.0 kcal/mol
Entropy at 298.15 K (vibrations below 60 cm^-1 counted as 60): 412.1 J/(mol K)
Rotational constants (GHz): 2.608, 0.887, 0.787

## Cc1cccc(C#CCl)c1N, C9H8ClN

19
Cc1cccc(C#CCl)c1N C9H8ClN
Cl 0.1191 -4.5487 2.6581
H 1.9681 1.1026 -1.9330
C -1.0529 1.4906 -0.7724
H -2.7547 -0.9319 0.8679
C -0.6352 -0.8921 0.5798
H -1.2123 2.4205 -1.3027
H 1.0714 2.6178 -1.7952
N 1.7350 -0.7372 0.1122
C 0.4591 -0.1997 0.0316
H 2.4886 -0.0721 0.1049
C -0.1687 -3.1440 1.8679
C 1.4088 1.7413 -1.2475
C -0.4067 -2.1144 1.2812
H -3.1412 1.2024 -0.3428
H 2.1038 2.0823 -0.4756
C 0.2431 1.0070 -0.6539
C -2.1419 0.8082 -0.2337
H 1.8462 -1.4513 0.8138
C -1.9295 -0.3815 0.4396

Harmonic vibrations (cm^-1): 62, 67, 157, 194, 235, 268, 271, 308, 329, 374, 388, 424, 519, 538, 553, 557, 594, 625, 754, 777, 786, 857, 924, 960, 976, 1022, 1062, 1105, 1167, 1198, 1274, 1293, 1314, 1348, 1417, 1482, 1494, 1507, 1521, 1634, 1644, 1666, 2270, 3019, 3079, 3131, 3176, 3196, 3213, 3564, 3676
Zero-point energy: 91.4 kcal/mol
Entropy at 298.15 K (vibrations below 60 cm^-1 counted as 60): 423.3 J/(mol K)
Rotational constants (GHz): 2.199, 0.457, 0.379